**Calculated reaction enthalpies from bond strengths (gas phase, 298.15 K, bond dissociation enthalpies in kcal/mol, machine-learned potential, ±0.5 kcal/mol)**

Nc1cc(Cl)[nH]n1 + chloromethane (CCl) -> methylamine (CN) + Clc1cc(Cl)[nH]n1; broken N-C in Nc1cc(Cl)[nH]n1 109.4, C-Cl in chloromethane (CCl) 83.6; formed N-C in methylamine (CN) 84.2, C-Cl in Clc1cc(Cl)[nH]n1 99.2; ΔH 193.0 - 183.4 = 9.6 kcal/mol